Conformers, computed (isolated molecules, atoms numbered as in the SMILES, hydrogens last, machine-learned potential, ±0.4 kJ/mol)

C#C/C=C/C(=C)[S@@](C)=O:

conformer: shape | relative energy (kJ/mol)
1: C3-C4-C5-C6 -170°; C4-C5-S7-C8 76° | 0.00
2: C3-C4-C5-C6 38°; C4-C5-S7-C8 69° | 5.24
3: C3-C4-C5-C6 170°; C4-C5-S7-C8 -71° | 6.53
4: C3-C4-C5-C6 -28°; C4-C5-S7-C8 73° | 9.94
5: C3-C4-C5-C6 -34°; C4-C5-S7-C8 -70° | 10.38

C[C@@H]1C[C@H]1/C=C/Cc1ccccc1:

1: C3-C4-C5-C6 -16°; C5-C6-C7-C8 -116°; C6-C7-C8-C9 -108° | 0.00
2: C3-C4-C5-C6 -21°; C5-C6-C7-C8 -1°; C6-C7-C8-C9 -89° | 0.51
3: C3-C4-C5-C6 89°; C5-C6-C7-C8 -2°; C6-C7-C8-C9 87° | 1.63
4: C3-C4-C5-C6 21°; C5-C6-C7-C8 -115°; C6-C7-C8-C9 71° | 2.33
5: C3-C4-C5-C6 34°; C5-C6-C7-C8 1°; C6-C7-C8-C9 89° | 3.18